**Calculated conformers (gas phase, atoms numbered as in the SMILES, hydrogens last, ±0.4 kJ/mol)**

**Nc1ccc(Cc2cccc(B(O)O)c2)cc1**

{"conformer": "1", "shape": "H18-N1-C2-C3 28°; C4-C5-C6-C7 -60°; C5-C6-C7-C8 -65°; C10-C11-B12-O13 -178°; C11-B12-O13-H27 -180°", "delta_e_kj_per_mol": 0.00}
{"conformer": "2", "shape": "H18-N1-C2-C3 28°; C4-C5-C6-C7 -47°; C5-C6-C7-C8 -65°; C10-C11-B12-O13 178°; C11-B12-O13-H27 180°", "delta_e_kj_per_mol": 9.26}
{"conformer": "3", "shape": "H18-N1-C2-C3 -157°; C4-C5-C6-C7 -68°; C5-C6-C7-C8 -46°; C10-C11-B12-O13 180°; C11-B12-O13-H27 180°", "delta_e_kj_per_mol": 9.42}
{"conformer": "4", "shape": "H18-N1-C2-C3 27°; C4-C5-C6-C7 122°; C5-C6-C7-C8 -52°; C10-C11-B12-O13 149°; C11-B12-O13-H27 -5°", "delta_e_kj_per_mol": 10.24}
{"conformer": "5", "shape": "H18-N1-C2-C3 156°; C4-C5-C6-C7 -108°; C5-C6-C7-C8 59°; C10-C11-B12-O13 151°; C11-B12-O13-H27 -6°", "delta_e_kj_per_mol": 10.46}

**Nc1ccc(Cc2cccc(CCO)c2)cc1**

{"conformer": "1", "shape": "H18-N1-C2-C3 -155°; C4-C5-C6-C7 114°; C5-C6-C7-C8 117°; C10-C11-C12-C13 -87°; C11-C12-C13-O14 -64°", "delta_e_kj_per_mol": 0.00}
{"conformer": "2", "shape": "H18-N1-C2-C3 156°; C4-C5-C6-C7 67°; C5-C6-C7-C8 -138°; C10-C11-C12-C13 -94°; C11-C12-C13-O14 61°", "delta_e_kj_per_mol": 1.81}
{"conformer": "3", "shape": "H18-N1-C2-C3 -155°; C4-C5-C6-C7 -116°; C5-C6-C7-C8 59°; C10-C11-C12-C13 -96°; C11-C12-C13-O14 62°", "delta_e_kj_per_mol": 2.15}
{"conformer": "4", "shape": "H18-N1-C2-C3 -28°; C4-C5-C6-C7 -53°; C5-C6-C7-C8 116°; C10-C11-C12-C13 81°; C11-C12-C13-O14 62°", "delta_e_kj_per_mol": 2.15}
{"conformer": "5", "shape": "H18-N1-C2-C3 -156°; C4-C5-C6-C7 -64°; C5-C6-C7-C8 -40°; C10-C11-C12-C13 -97°; C11-C12-C13-O14 62°", "delta_e_kj_per_mol": 2.51}

**Nc1cccc(CCC(=O)O)c1**

{"conformer": "1", "shape": "H13-N1-C2-C3 -28°; C5-C6-C7-C8 -86°; C6-C7-C8-C9 -71°; C7-C8-C9-O10 -30°; C8-C9-O11-H22 178°", "delta_e_kj_per_mol": 0.00}
{"conformer": "2", "shape": "H13-N1-C2-C3 -156°; C5-C6-C7-C8 -90°; C6-C7-C8-C9 180°; C7-C8-C9-O10 2°; C8-C9-O11-H22 -180°", "delta_e_kj_per_mol": 1.58}
{"conformer": "3", "shape": "H13-N1-C2-C3 155°; C5-C6-C7-C8 -97°; C6-C7-C8-C9 72°; C7-C8-C9-O10 28°; C8-C9-O11-H22 -177°", "delta_e_kj_per_mol": 1.72}
{"conformer": "4", "shape": "H13-N1-C2-C3 156°; C5-C6-C7-C8 92°; C6-C7-C8-C9 179°; C7-C8-C9-O10 -91°; C8-C9-O11-H22 -177°", "delta_e_kj_per_mol": 4.61}
{"conformer": "5", "shape": "H13-N1-C2-C3 156°; C5-C6-C7-C8 89°; C6-C7-C8-C9 -179°; C7-C8-C9-O10 85°; C8-C9-O11-H22 177°", "delta_e_kj_per_mol": 4.90}

**O=C(O)CCc1cccc(-c2cccs2)c1**

{"conformer": "1", "shape": "O1-C2-O3-H17 0°; O1-C2-C4-C5 -22°; C2-C4-C5-C6 -71°; C4-C5-C6-C7 -84°; C9-C10-C11-C12 154°", "delta_e_kj_per_mol": 0.00}
{"conformer": "2", "shape": "O1-C2-O3-H17 1°; O1-C2-C4-C5 21°; C2-C4-C5-C6 71°; C4-C5-C6-C7 -100°; C9-C10-C11-C12 -30°", "delta_e_kj_per_mol": 1.51}
{"conformer": "3", "shape": "O1-C2-O3-H17 -1°; O1-C2-C4-C5 -22°; C2-C4-C5-C6 -71°; C4-C5-C6-C7 100°; C9-C10-C11-C12 -27°", "delta_e_kj_per_mol": 1.54}
{"conformer": "4", "shape": "O1-C2-O3-H17 1°; O1-C2-C4-C5 27°; C2-C4-C5-C6 72°; C4-C5-C6-C7 -94°; C9-C10-C11-C12 -150°", "delta_e_kj_per_mol": 1.83}
{"conformer": "5", "shape": "O1-C2-O3-H17 0°; O1-C2-C4-C5 0°; C2-C4-C5-C6 180°; C4-C5-C6-C7 -92°; C9-C10-C11-C12 -28°", "delta_e_kj_per_mol": 2.90}

**O=C(O)CCc1cccc(B(O)O)c1**

{"conformer": "1", "shape": "O1-C2-O3-H15 -1°; O1-C2-C4-C5 -21°; C2-C4-C5-C6 -72°; C4-C5-C6-C7 97°; C9-C10-B11-O12 178°", "delta_e_kj_per_mol": 0.00}
{"conformer": "2", "shape": "O1-C2-O3-H15 0°; O1-C2-C4-C5 -129°; C2-C4-C5-C6 62°; C4-C5-C6-C7 -96°; C9-C10-B11-O12 10°", "delta_e_kj_per_mol": 4.78}
{"conformer": "3", "shape": "O1-C2-O3-H15 0°; O1-C2-C4-C5 -92°; C2-C4-C5-C6 177°; C4-C5-C6-C7 90°; C9-C10-B11-O12 -1°", "delta_e_kj_per_mol": 5.77}
{"conformer": "4", "shape": "O1-C2-O3-H15 2°; O1-C2-C4-C5 124°; C2-C4-C5-C6 -62°; C4-C5-C6-C7 -85°; C9-C10-B11-O12 148°", "delta_e_kj_per_mol": 16.01}
{"conformer": "5", "shape": "O1-C2-O3-H15 -1°; O1-C2-C4-C5 92°; C2-C4-C5-C6 -178°; C4-C5-C6-C7 88°; C9-C10-B11-O12 -27°", "delta_e_kj_per_mol": 16.49}

**O=C(O)CCc1cccc(CC(=O)O)c1**

{"conformer": "1", "shape": "O1-C2-O3-H16 1°; O1-C2-C4-C5 25°; C2-C4-C5-C6 71°; C4-C5-C6-C7 -96°; C9-C10-C11-C12 82°", "delta_e_kj_per_mol": 0.00}
{"conformer": "2", "shape": "O1-C2-O3-H16 -1°; O1-C2-C4-C5 -24°; C2-C4-C5-C6 -70°; C4-C5-C6-C7 -81°; C9-C10-C11-C12 -89°", "delta_e_kj_per_mol": 0.47}
{"conformer": "3", "shape": "O1-C2-O3-H16 0°; O1-C2-C4-C5 2°; C2-C4-C5-C6 -178°; C4-C5-C6-C7 -94°; C9-C10-C11-C12 116°", "delta_e_kj_per_mol": 1.49}
{"conformer": "4", "shape": "O1-C2-O3-H16 1°; O1-C2-C4-C5 27°; C2-C4-C5-C6 70°; C4-C5-C6-C7 -97°; C9-C10-C11-C12 -98°", "delta_e_kj_per_mol": 2.01}
{"conformer": "5", "shape": "O1-C2-O3-H16 0°; O1-C2-C4-C5 -2°; C2-C4-C5-C6 179°; C4-C5-C6-C7 -92°; C9-C10-C11-C12 -104°", "delta_e_kj_per_mol": 3.46}